Enthalpies of homolysis, calculated (gas phase, 298.15 K, some bonds left out, from a machine-learned potential, ±0.02 eV)

CSCOC(=O)C(N)Cc1ccccc1

bond: radicals formed | enthalpy of homolysis (eV)
- C-C: CSCOC(=O)[CH]N + [CH2]c1ccccc1 (benzyl radical) | 2.605
- C-S: C[S] + [CH2]OC(=O)C(N)Cc1ccccc1 | 3.156
- C-S: [CH3] (methyl radical) + NC(Cc1ccccc1)C(=O)OC[S] | 3.197
- C-H: CSCOC(=O)[C](N)Cc1ccccc1 + [H] (hydrogen atom) | 3.414
- C-N: CSCOC(=O)[CH]Cc1ccccc1 + [NH2] (amino radical) | 3.551
- C-C: CSCO[C]=O + N[CH]Cc1ccccc1 | 3.750
- C-H: CSCOC(=O)C(N)[CH]c1ccccc1 + [H] (hydrogen atom) | 3.971
- C-H: CS[CH]OC(=O)C(N)Cc1ccccc1 + [H] (hydrogen atom) | 4.075
- C-H: [CH2]SCOC(=O)C(N)Cc1ccccc1 + [H] (hydrogen atom) | 4.109
- C-O: CSC[O] + NC([C]=O)Cc1ccccc1 | 4.186
- N-H: CSCOC(=O)C([NH])Cc1ccccc1 + [H] (hydrogen atom) | 4.389
- C-C: [CH2]C(N)C(=O)OCSC + [c]1ccccc1 (phenyl radical) | 4.518
- C-H: CSCOC(=O)C(N)Cc1c[c]ccc1 + [H] (hydrogen atom) | 4.842
- C-H: CSCOC(=O)C(N)Cc1cc[c]cc1 + [H] (hydrogen atom) | 4.879
- C-H: CSCOC(=O)C(N)Cc1[c]cccc1 + [H] (hydrogen atom) | 4.899

CC(C)c1cc(Br)on1

- C-C: [CH3] (methyl radical) + C[CH]c1cc(Br)on1 | 3.458
- C-Br: CC(C)c1c[c]on1 + [Br] (bromine atom) | 3.650
- C-H: C[C](C)c1cc(Br)on1 + [H] (hydrogen atom) | 3.812
- C-H: [CH2]C(C)c1cc(Br)on1 + [H] (hydrogen atom) | 4.431
- C-C: C[CH]C (isopropyl radical) + Brc1c[c]no1 | 4.678
- C-H: CC(C)c1[c]c(Br)on1 + [H] (hydrogen atom) | 5.281

O=C1NC(=O)C(c2ccc(F)cc2)C1CF

- C-H: O=C1NC(=O)C(CF)[C]1c1ccc(F)cc1 + [H] (hydrogen atom) | 3.581
- C-C: O=C1[CH]C(c2ccc(F)cc2)C(=O)N1 + [CH2]F | 3.756
- C-H: O=C1NC(=O)C(c2ccc(F)cc2)[C]1CF + [H] (hydrogen atom) | 4.052
- C-C: O=C1[CH]C(CF)C(=O)N1 + Fc1cc[c]cc1 | 4.272
- C-H: O=C1NC(=O)C(c2ccc(F)cc2)C1[CH]F + [H] (hydrogen atom) | 4.377
- C-H: O=C1NC(=O)C(c2[c]cc(F)cc2)C1CF + [H] (hydrogen atom) | 4.868
- C-F: [CH2]C1C(=O)NC(=O)C1c1ccc(F)cc1 + [F] (fluorine atom) | 4.898
- C-H: O=C1NC(=O)C(c2c[c]c(F)cc2)C1CF + [H] (hydrogen atom) | 5.006
- N-H: O=C1[N]C(=O)C(c2ccc(F)cc2)C1CF + [H] (hydrogen atom) | 5.307
- C-F: O=C1NC(=O)C(c2cc[c]cc2)C1CF + [F] (fluorine atom) | 5.487

N#Cc1cccnc1-c1ccc(C(F)(F)F)cc1

- C-H: N#Cc1cc[c]nc1-c1ccc(C(F)(F)F)cc1 + [H] (hydrogen atom) | 4.670
- C-C: N#Cc1cccnc1-c1cc[c]cc1 + F[C](F)F | 4.783
- C-H: N#Cc1cccnc1-c1[c]cc(C(F)(F)F)cc1 + [H] (hydrogen atom) | 4.853
- C-H: N#Cc1[c]ccnc1-c1ccc(C(F)(F)F)cc1 + [H] (hydrogen atom) | 4.945
- C-C: N#Cc1[c]nccc1 + FC(F)(F)c1cc[c]cc1 | 4.959
- C-H: N#Cc1c[c]cnc1-c1ccc(C(F)(F)F)cc1 + [H] (hydrogen atom) | 4.963
- C-H: N#Cc1cccnc1-c1c[c]c(C(F)(F)F)cc1 + [H] (hydrogen atom) | 4.970
- C-F: N#Cc1cccnc1-c1ccc([C](F)F)cc1 + [F] (fluorine atom) | 5.102
- C-C: [C]#N + FC(F)(F)c1ccc(-c2[c]cccn2)cc1 | 5.620

CC(CO)CC(F)(F)F

- C-C: C[CH]CC(F)(F)F + [CH2]O | 3.693
- C-C: [CH3] (methyl radical) + OC[CH]CC(F)(F)F | 3.869
- C-C: C[CH]CO + [CH2]C(F)(F)F | 3.970
- C-O: [CH2]C(C)CC(F)(F)F + [OH] (hydroxyl radical) | 4.125
- C-H: CC([CH]O)CC(F)(F)F + [H] (hydrogen atom) | 4.142
- C-H: C[C](CO)CC(F)(F)F + [H] (hydrogen atom) | 4.206
- C-C: [CH2]C(C)CO + F[C](F)F | 4.384
- C-H: CC([CH]C(F)(F)F)CO + [H] (hydrogen atom) | 4.403
- C-H: [CH2]C(CO)CC(F)(F)F + [H] (hydrogen atom) | 4.424
- O-H: CC(C[O])CC(F)(F)F + [H] (hydrogen atom) | 4.565
- C-F: CC(CO)C[C](F)F + [F] (fluorine atom) | 5.518

OCCSCC(F)(F)F

- C-S: OCC[S] + [CH2]C(F)(F)F | 3.202
- C-S: [CH2]CO + FC(F)(F)C[S] | 3.273
- C-C: [CH2]O + [CH2]SCC(F)(F)F | 3.516
- C-C: [CH2]SCCO + F[C](F)F | 3.933
- C-H: O[CH]CSCC(F)(F)F + [H] (hydrogen atom) | 4.009
- C-O: [OH] (hydroxyl radical) + [CH2]CSCC(F)(F)F | 4.060
- C-H: OCCS[CH]C(F)(F)F + [H] (hydrogen atom) | 4.082
- C-H: OC[CH]SCC(F)(F)F + [H] (hydrogen atom) | 4.126
- O-H: [O]CCSCC(F)(F)F + [H] (hydrogen atom) | 4.586
- C-F: OCCSC[C](F)F + [F] (fluorine atom) | 5.465

CNC1CCCCC1C

- C-N: [CH3] (methyl radical) + CC1CCCCC1[NH] | 3.477
- C-N: C[NH] + CC1[CH]CCCC1 | 3.552
- C-C: CNC1[CH]CCCC1 + [CH3] (methyl radical) | 3.843
- C-H: CN[C]1CCCCC1C + [H] (hydrogen atom) | 3.978
- C-H: [CH2]NC1CCCCC1C + [H] (hydrogen atom) | 3.999
- N-H: C[N]C1CCCCC1C + [H] (hydrogen atom) | 4.033
- C-H: CNC1CCCC[C]1C + [H] (hydrogen atom) | 4.216
- C-H: CNC1[CH]CCCC1C + [H] (hydrogen atom) | 4.285
- C-H: CNC1C[CH]CCC1C + [H] (hydrogen atom) | 4.285
- C-H: CNC1CCC[CH]C1C + [H] (hydrogen atom) | 4.287
- C-H: CNC1CC[CH]CC1C + [H] (hydrogen atom) | 4.290
- C-H: [CH2]C1CCCCC1NC + [H] (hydrogen atom) | 4.360